Deprotonation enthalpies, calculated (isolated molecules, 298.15 K, ±2 kJ/mol)

O=S1(=O)CCC=C1S:

ion formed           atom  deprotonation enthalpy (kJ/mol)
O=S1(=O)CCC=C1[S-]   S     1378.0
O=S1(=O)[CH-]CC=C1S  C     1532.3

O=S1(=O)CCC=C1c1ccc(Cl)cc1:

ion formed                      atom  deprotonation enthalpy (kJ/mol)
O=S1(=O)[CH-]CC=C1c1ccc(Cl)cc1  C     1526.8

O=S1(=O)CCC=C1c1ccc(F)cc1:

ion formed                     atom  deprotonation enthalpy (kJ/mol)
O=S1(=O)[CH-]CC=C1c1ccc(F)cc1  C     1531.0

O=S1(=O)CCC=C1c1ccco1:

ion formed                 atom  deprotonation enthalpy (kJ/mol)
O=S1(=O)[CH-]CC=C1c1ccco1  C     1538.7

O=S1(=O)CCC=C1c1cccs1:

ion formed                 atom  deprotonation enthalpy (kJ/mol)
O=S1(=O)[CH-]CC=C1c1cccs1  C     1535.4

O=S1(=O)CCC=C1c1ccncc1:

ion formed                  atom  deprotonation enthalpy (kJ/mol)
O=S1(=O)[CH-]CC=C1c1ccncc1  C     1520.6

O=[N+]([O-])C1=CCCS1(=O)=O:

ion formed                      atom  deprotonation enthalpy (kJ/mol)
O=[N+]([O-])C1=CC[CH-]S1(=O)=O  C     1492.6